Reaction thermochemistry, calculated (isolated molecules, 298.15 K, machine-learned potential, ±0.7 kcal/mol)

{"reaction": "CC(=O)C1CCCC1CN + hydrogen cyanide, C#N ⇌ CC(O)(C#N)C1CCCC1CN", "heat_of_reaction_kcal_per_mol": -13.3, "gibbs_energy_of_reaction_kcal_per_mol": -0.5}